## Geometry of O[C@@H]1O[C@@H]1c1ccc(Cl)cc1, C8H7ClO2 (calculated, isolated molecules, Å, at the energy minimum)

Rotational constants (GHz): 2.859, 0.455, 0.435

18
O[C@@H]1O[C@@H]1c1ccc(Cl)cc1
H -1.15 0.92 -1.84
H 1.52 -2.47 -2.22
C 1.29 -1.91 -1.32
H 0.30 -2.17 0.29
C 1.11 -0.45 -1.37
O 0.68 -2.71 -0.41
C 0.56 0.20 0.99
C -0.28 0.81 1.92
H 1.47 -0.28 1.32
H 1.20 0.06 -2.32
H -2.65 2.00 -0.20
Cl -2.48 2.20 2.63
C -1.43 1.45 1.48
O 2.33 -1.05 -0.89
C -1.75 1.49 0.13
C -0.91 0.88 -0.79
H -0.05 0.79 2.97
C 0.25 0.23 -0.37